## Calculated tautomeric equilibria (isolated molecules, 298.15 K, ±0.03 eV)

{"tautomer_a": "CS(=O)(=O)c1cccc(OCC(=N)O)c1", "tautomer_b": "CS(=O)(=O)c1cccc(OCC(N)=O)c1", "delta_h_a_to_b_ev": -0.506, "delta_g_a_to_b_ev": -0.519}
{"tautomer_a": "CS(=O)(=O)c1cccc(OC=C(N)O)c1", "tautomer_b": "CS(=O)(=O)c1cccc(OCC(N)=O)c1", "delta_h_a_to_b_ev": -1.003, "delta_g_a_to_b_ev": -0.994}
{"tautomer_a": "CS(=O)(=O)c1cccc(OC=[N+]([O-])O)c1", "tautomer_b": "CS(=O)(=O)c1cccc(OC[N+](=O)[O-])c1", "delta_h_a_to_b_ev": -0.614, "delta_g_a_to_b_ev": -0.596}
{"tautomer_a": "C=C(O)c1cccc(OCSC)c1", "tautomer_b": "CSCOc1cccc(C(C)=O)c1", "delta_h_a_to_b_ev": -0.546, "delta_g_a_to_b_ev": -0.560}
{"tautomer_a": "C=C(O)Nc1cccc(OCSC)c1", "tautomer_b": "CSCOc1cccc(NC(C)=O)c1", "delta_h_a_to_b_ev": -1.071, "delta_g_a_to_b_ev": -1.101}
{"tautomer_a": "CSCOc1cccc(N=C(C)O)c1", "tautomer_b": "CSCOc1cccc(NC(C)=O)c1", "delta_h_a_to_b_ev": -0.422, "delta_g_a_to_b_ev": -0.444}
{"tautomer_a": "CSCOC1=CC=CC(=O)C1", "tautomer_b": "CSCOc1cccc(O)c1", "delta_h_a_to_b_ev": -0.636, "delta_g_a_to_b_ev": -0.606}
{"tautomer_a": "C=C(O)Oc1cccc(OCSC)c1", "tautomer_b": "CSCOc1cccc(OC(C)=O)c1", "delta_h_a_to_b_ev": -1.060, "delta_g_a_to_b_ev": -1.080}
{"tautomer_a": "CSc1cccc(OC=CO)c1", "tautomer_b": "CSc1cccc(OCC=O)c1", "delta_h_a_to_b_ev": -0.211, "delta_g_a_to_b_ev": -0.215}
{"tautomer_a": "CSc1cccc(OCN=C(C)O)c1", "tautomer_b": "CSc1cccc(OCNC(C)=O)c1", "delta_h_a_to_b_ev": -0.575, "delta_g_a_to_b_ev": -0.601}
{"tautomer_a": "C=C(O)NCOc1cccc(SC)c1", "tautomer_b": "CSc1cccc(OCNC(C)=O)c1", "delta_h_a_to_b_ev": -1.152, "delta_g_a_to_b_ev": -1.163}
{"tautomer_a": "Cc1cccc(OC=C(O)O)c1", "tautomer_b": "Cc1cccc(OCC(=O)O)c1", "delta_h_a_to_b_ev": -0.984, "delta_g_a_to_b_ev": -0.961}
{"tautomer_a": "Cc1cccc(OC=[N+]([O-])O)c1", "tautomer_b": "Cc1cccc(OC[N+](=O)[O-])c1", "delta_h_a_to_b_ev": -0.737, "delta_g_a_to_b_ev": -0.700}
{"tautomer_a": "FCOC1=CC=CC(=S)C1", "tautomer_b": "FCOc1cccc(S)c1", "delta_h_a_to_b_ev": -0.967, "delta_g_a_to_b_ev": -0.970}
{"tautomer_a": "N#CCOc1cccc(C(=N)O)c1", "tautomer_b": "N#CCOc1cccc(C(N)=O)c1", "delta_h_a_to_b_ev": -0.517, "delta_g_a_to_b_ev": -0.523}